# Computed reaction thermochemistry (gas phase, 298.15 K, machine-learned potential, ±3 kJ/mol)

reaction,reaction enthalpy (kJ/mol),ΔG (kJ/mol)
CSc1ccnc([N+](=O)[O-])c1 + ClCl -> CSc1cc(Cl)nc([N+](=O)[O-])c1 + Cl,-122,-120
CSc1ccnc([N+](=O)[O-])c1 + O[N+](=O)[O-] -> CSc1cc([N+](=O)[O-])ncc1[N+](=O)[O-] + O,-77,-72